Proton affinities of COCC(=O)C=CCS(C)(=O)=O, computed (isolated molecules, 298.15 K, from a machine-learned potential, ±0.5 kcal/mol):

ion formed: atom; proton affinity (kcal/mol)
COCC(=[OH+])C=CCS(C)(=O)=O: O; 208.9
C[OH+]CC(=O)C=CCS(C)(=O)=O: O; 206.5